Heats of reaction, calculated (isolated molecules, 298.15 K, machine-learned potential, ±0.5 kcal/mol)

| reaction | type | reaction enthalpy (kcal/mol) | ΔG (kcal/mol) |
| --- | --- | --- | --- |
| COCC=CO + O (water) → COCCC(O)O | addition of water to the C=C bond | -15.9 | -4.8 |
| COCC=CO + ClCl (chlorine) → OC=CCOCCl + Cl (hydrogen chloride) | chlorination of a saturated carbon | -31.4 | -31.0 |
| COCC=CO + Cl (hydrogen chloride) → COCCC(O)Cl | addition of hydrogen chloride to the C=C bond | -16.3 | -5.6 |
| COCC=CO + BrBr (bromine) → COCC(Br)C(O)Br | addition of bromine to the C=C bond | -27.6 | -16.3 |
| COCC=CO + C (methane) → C=CO (vinyl alcohol) + CCOC | exchange of groups with methane | 5.5 | 3.1 |
| COCC=CO + ClCl (chlorine) → COC(Cl)C=CO + Cl (hydrogen chloride) | chlorination of a saturated carbon | -33.7 | -33.3 |
| COCC=CO + [H][H] (hydrogen) → COCCCO | hydrogenation of the C=C bond | -24.8 | -16.5 |
| COCC=CO + Br (hydrogen bromide) → COCCC(O)Br | addition of hydrogen bromide to the C=C bond | -17.9 | -7.1 |